Calculated isomers (isolated molecules, 298.15 K):

**C3H8N2O2S (±0.008 eV)**

{"isomer": "C/N=N\\CS(C)(=O)=O", "delta_h_relative_to_the_lowest_isomer_listed_ev": 0.360}
{"isomer": "C/N=N/CS(C)(=O)=O", "delta_h_relative_to_the_lowest_isomer_listed_ev": 0.000}

**C9H9ClS (±0.009 eV)**

{"isomer": "Cl/C=C(/c1cccs1)C1CC1", "delta_h_relative_to_the_lowest_isomer_listed_ev": 0.009}
{"isomer": "Cl/C=C(\\c1cccs1)C1CC1", "delta_h_relative_to_the_lowest_isomer_listed_ev": 0.000}

**C7H7N3 (±0.02 eV)**

{"isomer": "C#Cc1ccnnc1CN", "delta_h_relative_to_the_lowest_isomer_listed_ev": 2.592}
{"isomer": "C#Cc1cnc(NC)cn1", "delta_h_relative_to_the_lowest_isomer_listed_ev": 1.726}
{"isomer": "C=CCc1ccn(C#N)n1", "delta_h_relative_to_the_lowest_isomer_listed_ev": 1.717}
{"isomer": "[N-]=[N+]=NCc1ccccc1", "delta_h_relative_to_the_lowest_isomer_listed_ev": 1.484}
{"isomer": "N#CNNc1ccccc1", "delta_h_relative_to_the_lowest_isomer_listed_ev": 1.329}
{"isomer": "Cc1ccc2nn[nH]c2c1", "delta_h_relative_to_the_lowest_isomer_listed_ev": 0.391}
{"isomer": "N#Cc1ccnc(CN)c1", "delta_h_relative_to_the_lowest_isomer_listed_ev": 0.128}
{"isomer": "CNc1ccncc1C#N", "delta_h_relative_to_the_lowest_isomer_listed_ev": 0.000}

**C16H17N3 (±0.04 eV)**

{"isomer": "C#Cc1c(N(C)C2CCCC2)nnc2ccccc12", "delta_h_relative_to_the_lowest_isomer_listed_ev": 3.108}
{"isomer": "NNc1cccc2c(CCc3ccc[nH]3)cccc12", "delta_h_relative_to_the_lowest_isomer_listed_ev": 1.101}
{"isomer": "CCc1cc2ccccc2cc1NCc1cnc[nH]1", "delta_h_relative_to_the_lowest_isomer_listed_ev": 0.000}

**C6H10O4S (±0.009 eV)**

{"isomer": "CC(=O)O/C=C/OC[S@](C)=O", "delta_h_relative_to_the_lowest_isomer_listed_ev": 0.081}
{"isomer": "CC(=O)O/C=C\\OC[S@](C)=O", "delta_h_relative_to_the_lowest_isomer_listed_ev": 0.000}

**C13H17NO2 (±0.011 eV)**

{"isomer": "c1cncc(OC[C@H]2CCO[C@@H]3CC[C@@H]23)c1", "delta_h_relative_to_the_lowest_isomer_listed_ev": 0.398}
{"isomer": "c1cncc(OC[C@H]2CCO[C@H]3CC[C@H]23)c1", "delta_h_relative_to_the_lowest_isomer_listed_ev": 0.302}
{"isomer": "c1cncc(OC[C@H]2CCO[C@@H]3CC[C@H]23)c1", "delta_h_relative_to_the_lowest_isomer_listed_ev": 0.014}
{"isomer": "c1cncc(OC[C@H]2CCO[C@H]3CC[C@@H]23)c1", "delta_h_relative_to_the_lowest_isomer_listed_ev": 0.000}

**C15H20FOP (±0.012 eV)**

{"isomer": "CCP(CC)[C@]1(C(=O)c2ccccc2)CC[C@H]1F", "delta_h_relative_to_the_lowest_isomer_listed_ev": 0.138}
{"isomer": "CCP(CC)[C@]1(C(=O)c2ccccc2)CC[C@@H]1F", "delta_h_relative_to_the_lowest_isomer_listed_ev": 0.000}

**C11H18ClF3O3S (±0.013 eV)**

{"isomer": "CO[C@H](CSC)[C@]1(O)CC[C@H](Cl)C[C@@H]1OC(F)(F)F", "delta_h_relative_to_the_lowest_isomer_listed_ev": 0.064}
{"isomer": "CO[C@H](CSC)[C@]1(O)CC[C@@H](Cl)C[C@@H]1OC(F)(F)F", "delta_h_relative_to_the_lowest_isomer_listed_ev": 0.048}
{"isomer": "CO[C@H](CSC)[C@]1(O)CC[C@H](Cl)C[C@H]1OC(F)(F)F", "delta_h_relative_to_the_lowest_isomer_listed_ev": 0.007}
{"isomer": "CO[C@H](CSC)[C@@]1(O)CC[C@H](Cl)C[C@H]1OC(F)(F)F", "delta_h_relative_to_the_lowest_isomer_listed_ev": 0.000}